## Electron affinities of radicals, computed (gas phase, 298.15 K, ±0.5 kcal/mol)

radical	anion	electron affinity (kcal/mol)
C#CC=NCNC([CH2])=O	C#CC=NCNC([CH2-])=O	40.1
[O]C1CCC(Br)C1	[O-]C1CCC(Br)C1	52.7
C#CC=NC[N]C(C)=O	C#CC=NC[N-]C(C)=O	72.1
[C]#CC=NCNC(C)=O	[C-]#CC=NCNC(C)=O	90.8